**Proton affinities of NCc1nc(CO)co1, computed (isolated molecules, 298.15 K, ±0.5 kcal/mol)**

{"ion_formed": "NCc1[nH+]c(CO)co1", "atom": "N", "proton_affinity_kcal_per_mol": 224.9}
{"ion_formed": "[NH3+]Cc1nc(CO)co1", "atom": "N", "proton_affinity_kcal_per_mol": 216.6}